Conformers, calculated (gas phase, atoms numbered as in the SMILES, hydrogens last, machine-learned potential, ±0.4 kJ/mol)

OCc1ccc(-c2ccncc2)o1:

conformer	shape	ΔE (kJ/mol)
1	H14-O1-C2-C3 -58°; O1-C2-C3-C4 -109°; C5-C6-C7-C8 4°	0.00
2	H14-O1-C2-C3 55°; O1-C2-C3-C4 -112°; C5-C6-C7-C8 177°	0.33
3	H14-O1-C2-C3 -180°; O1-C2-C3-C4 0°; C5-C6-C7-C8 0°	5.36

OCc1ccc(B(O)O)o1:

conformer	shape	ΔE (kJ/mol)
1	H11-O1-C2-C3 -55°; O1-C2-C3-C4 113°; C5-C6-B7-O8 3°; C6-B7-O8-H16 -180°; C6-B7-O9-H17 0°	0.00
2	H11-O1-C2-C3 171°; O1-C2-C3-C4 109°; C5-C6-B7-O8 3°; C6-B7-O8-H16 -179°; C6-B7-O9-H17 1°	5.17
3	H11-O1-C2-C3 -55°; O1-C2-C3-C4 112°; C5-C6-B7-O8 3°; C6-B7-O8-H16 1°; C6-B7-O9-H17 0°	9.91